## Reaction thermochemistry (calculated, isolated molecules, 298.15 K, ±0.4 to 1.2 kcal/mol)

| reaction | type | ΔH (kcal/mol) |
| --- | --- | --- |
| O=C(CC1CC1)c1cccc(Br)c1 + O[N+](=O)[O-] → O=C(CC1CC1)c1cc(Br)ccc1[N+](=O)[O-] + O | nitration of the aromatic ring with nitric acid | -24.5 |
| O=C(CC1CC1)c1cccc(Br)c1 + CO → COC(O)(CC1CC1)c1cccc(Br)c1 | addition of methanol to the carbonyl group | -9.6 |
| O=C(CC1CC1)c1cccc(Br)c1 + ClCl → O=C(CC1CC1)c1cccc(Br)c1Cl + Cl | chlorination of the aromatic ring | -23.1 |
| O=C(CC1CC1)c1cccc(Br)c1 + O[N+](=O)[O-] → O=C(CC1CC1)c1ccc([N+](=O)[O-])c(Br)c1 + O | nitration of the aromatic ring with nitric acid | -22.5 |
| CSCC=Cc1cccc(S(C)(=O)=O)c1 + Cl → CSCCC(Cl)c1cccc(S(C)(=O)=O)c1 | addition of hydrogen chloride to the C=C bond | -11.9 |
| CSCC=Cc1cccc(S(C)(=O)=O)c1 + Br → CSCCC(Br)c1cccc(S(C)(=O)=O)c1 | addition of hydrogen bromide to the C=C bond | -14.5 |
| CSCC=Cc1cccc(S(C)(=O)=O)c1 + O → CSCC(O)Cc1cccc(S(C)(=O)=O)c1 | addition of water to the C=C bond | -9.5 |
| CSCC=Cc1cccc(S(C)(=O)=O)c1 + ClCl → CSCC=Cc1cc(Cl)cc(S(C)(=O)=O)c1 + Cl | chlorination of the aromatic ring | -28.4 |
| SC1=CCC1 + Br → SC1(Br)CCC1 | addition of hydrogen bromide to the C=C bond | -17.9 |
| SC1=CCC1 + ClCl → SC1=CC(Cl)C1 + Cl | chlorination of a saturated carbon | -31.0 |
| SC1=CCC1 + [H][H] → SC1CCC1 | hydrogenation of the C=C bond | -30.3 |
| SC1=CCC1 + O → OC1CCC1S | addition of water to the C=C bond | -14.0 |
| O=S(=O)(c1cnc(NO)nc1O)c1ccnc2ccccc12 + O[N+](=O)[O-] → O=[N+]([O-])c1ccc2c(S(=O)(=O)c3cnc(NO)nc3O)ccnc2c1 + O | nitration of the aromatic ring with nitric acid | -28.0 |
| O=S(=O)(c1cnc(NO)nc1O)c1ccnc2ccccc12 + ClCl → O=S(=O)(c1c(O)nc(NO)nc1Cl)c1ccnc2ccccc12 + Cl | chlorination of the aromatic ring | -27.9 |
| O=S(=O)(c1cnc(NO)nc1O)c1ccnc2ccccc12 + O[N+](=O)[O-] → O=[N+]([O-])c1ccc2nccc(S(=O)(=O)c3cnc(NO)nc3O)c2c1 + O | nitration of the aromatic ring with nitric acid | -27.1 |
| O=S(=O)(c1cnc(NO)nc1O)c1ccnc2ccccc12 + ClCl → O=S(=O)(c1cnc(NO)nc1O)c1c(Cl)cnc2ccccc12 + Cl | chlorination of the aromatic ring | -22.1 |